**Isomers (calculated, gas phase, 298.15 K, ±0.4 kcal/mol)**

C14H24NO2PS2:

| isomer | relative enthalpy (kcal/mol) |
| --- | --- |
| CC(=O)[C@@H](CO[C@@H]1SC[C@@H](C#N)[C@@H](C(C)C)S1)P(C)C | 0.0 |
| CC(=O)[C@@H](CO[C@H]1SC[C@@H](C#N)[C@@H](C(C)C)S1)P(C)C | 1.9 |

C8H15NO2:

| isomer | relative enthalpy (kcal/mol) |
| --- | --- |
| CC[C@@H]1C(=O)OC[C@@H]1N(C)C | 0.0 |
| O=N[C@@H](CCO)CC1CCC1 | 68.2 |